Computed enthalpies of isomers (isolated molecules, 298.15 K)

C10H8N2O (±2 kJ/mol):

| isomer | ΔH relative to the lowest isomer listed (kJ/mol) |
| --- | --- |
| Oc1cnc(-c2ccccc2)nc1 | 0 |
| C#Cc1nc(C=C)cc(C(C)=O)n1 | 218 |

C11H11NO3 (±3 kJ/mol):

| isomer | ΔH relative to the lowest isomer listed (kJ/mol) |
| --- | --- |
| COC(=O)c1ccc2c(CO)c[nH]c2c1 | 0 |
| NC(=O)CC(=O)C(=O)Cc1ccccc1 | 0 |
| Nc1ccc(CC(=O)/C=C/C(=O)O)cc1 | 18 |
| CC(=O)c1cccc(/C=C/C[N+](=O)[O-])c1 | 317 |
| C=C(C)CC(=O)c1ccc([N+](=O)[O-])cc1 | 331 |

C11H10N2O (±3 kJ/mol):

| isomer | ΔH relative to the lowest isomer listed (kJ/mol) |
| --- | --- |
| CC(=O)c1nc(-c2ccccc2)c[nH]1 | 0 |
| CC(=O)c1c[nH]c(-c2ccccc2)n1 | 5 |
| O=Cc1c[nH]c(Cc2ccccc2)n1 | 41 |
| CC(=O)c1cc(-c2ccccc2)n[nH]1 | 58 |
| O=Cc1cc(Cc2ccccc2)[nH]n1 | 98 |
| C=CCc1cc(-c2ccncc2)no1 | 238 |

C6H12N2O2S (±0.9 kJ/mol):

| isomer | ΔH relative to the lowest isomer listed (kJ/mol) |
| --- | --- |
| O/N=C\N[C@H]1CSCC[C@@H]1O | 0 |
| O/N=C\N[C@H]1CSCC[C@H]1O | 5 |
| O/N=C/N[C@H]1CSCC[C@H]1O | 8 |
| O/N=C/N[C@H]1CSCC[C@@H]1O | 15 |

C7H9FN4O4S2 (±1.2 kJ/mol):

| isomer | ΔH relative to the lowest isomer listed (kJ/mol) |
| --- | --- |
| NS(=O)(=O)[C@]1(F)C[C@@H]1NS(=O)(=O)c1ccnnc1 | 0 |
| NS(=O)(=O)[C@]1(F)C[C@H]1NS(=O)(=O)c1ccnnc1 | 4 |

C11H12FNO (±1 kJ/mol):

| isomer | ΔH relative to the lowest isomer listed (kJ/mol) |
| --- | --- |
| NC/C=C/C(=O)Cc1ccc(F)cc1 | 0 |
| NC/C=C\C(=O)Cc1ccc(F)cc1 | 9 |